## Conformers, calculated (gas phase, atoms numbered as in the SMILES, hydrogens last, machine-learned potential, ±0.4 kJ/mol)

### C#Cc1[nH]nc2c(F)nc(C(=O)[C@H](OC)OC(F)(F)F)nc12

| conformer | shape | energy above the lowest (kJ/mol) |
| --- | --- | --- |
| 1 | N9-C10-C11-O12 -16°; C10-C11-C13-O14 -70°; C11-C13-O14-C15 165°; C11-C13-O16-C17 -102°; C13-O16-C17-F18 175° | 0.00 |
| 2 | N9-C10-C11-O12 22°; C10-C11-C13-O14 -174°; C11-C13-O14-C15 -69°; C11-C13-O16-C17 -157°; C13-O16-C17-F18 52° | 1.02 |
| 3 | N9-C10-C11-O12 158°; C10-C11-C13-O14 -64°; C11-C13-O14-C15 165°; C11-C13-O16-C17 -103°; C13-O16-C17-F18 -66° | 2.10 |
| 4 | N9-C10-C11-O12 -148°; C10-C11-C13-O14 -180°; C11-C13-O14-C15 -68°; C11-C13-O16-C17 -159°; C13-O16-C17-F18 51° | 4.26 |
| 5 | N9-C10-C11-O12 -18°; C10-C11-C13-O14 -75°; C11-C13-O14-C15 -58°; C11-C13-O16-C17 -101°; C13-O16-C17-F18 176° | 5.83 |

### C#Cc1[nH]nc2c1N(CC)[C@H](S(C)(=O)=O)OC[C@](F)(Cl)C2

| conformer | shape | energy above the lowest (kJ/mol) |
| --- | --- | --- |
| 1 | C7-N8-C9-C10 63°; N8-C11-S12-C13 -82° | 0.00 |
| 2 | C7-N8-C9-C10 167°; N8-C11-S12-C13 -81° | 5.03 |
| 3 | C7-N8-C9-C10 58°; N8-C11-S12-C13 -81° | 8.70 |
| 4 | C7-N8-C9-C10 59°; N8-C11-S12-C13 177° | 10.09 |
| 5 | C7-N8-C9-C10 -115°; N8-C11-S12-C13 -177° | 15.16 |